Enthalpies of isomers, calculated (isolated molecules, 298.15 K, from a machine-learned potential, ±0.2 kcal/mol)

C10H13NO3

| isomer | relative enthalpy (kcal/mol) |
| --- | --- |
| C=C/C=C(/NC(C)=O)C(=O)CC(C)=O | 1.8 |
| C=C/C=C(\NC(C)=O)C(=O)CC(C)=O | 0.0 |

C5H6BrClO

| isomer | relative enthalpy (kcal/mol) |
| --- | --- |
| C=CO[C@@H](Br)/C=C/Cl | 0.4 |
| C=CO[C@@H](Br)/C=C\Cl | 0.0 |